Calculated conformers (gas phase, atoms numbered as in the SMILES, hydrogens last, machine-learned potential, ±0.1 kcal/mol)

**Nc1nc(OC(=O)c2ccccn2)cc(B(O)O/C=N/O)n1**

| conformer | shape | energy above the lowest (kcal/mol) |
| --- | --- | --- |
| 1 | H23-N1-C2-N3 165°; N3-C4-O5-C6 -126°; C4-O5-C6-O7 6°; O5-C6-C8-C9 -173°; C14-C15-B16-O17 180°; hydrogen bond O17-H···N22 2.23 Å | 0.00 |
| 2 | H23-N1-C2-N3 18°; N3-C4-O5-C6 130°; C4-O5-C6-O7 -5°; O5-C6-C8-C9 171°; C14-C15-B16-O17 -178°; hydrogen bond O17-H···N20 1.91 Å | 2.40 |
| 3 | H23-N1-C2-N3 169°; N3-C4-O5-C6 -15°; C4-O5-C6-O7 123°; O5-C6-C8-C9 -23°; C14-C15-B16-O17 179°; hydrogen bond O17-H···N22 2.22 Å | 3.23 |
| 4 | H23-N1-C2-N3 16°; N3-C4-O5-C6 -122°; C4-O5-C6-O7 5°; O5-C6-C8-C9 -175°; C14-C15-B16-O17 -2° | 4.26 |
| 5 | H23-N1-C2-N3 166°; N3-C4-O5-C6 29°; C4-O5-C6-O7 -136°; O5-C6-C8-C9 -168°; C14-C15-B16-O17 -21° | 6.24 |

**Nc1nc(OC(=O)c2ccccn2)cc(B(O)O/C=N\O)n1**

| conformer | shape | energy above the lowest (kcal/mol) |
| --- | --- | --- |
| 1 | H23-N1-C2-N3 -17°; N3-C4-O5-C6 128°; C4-O5-C6-O7 -7°; O5-C6-C8-C9 175°; C14-C15-B16-O17 180°; hydrogen bond O17-H···N22 2.23 Å | 0.00 |
| 2 | H23-N1-C2-N3 165°; N3-C4-O5-C6 139°; C4-O5-C6-O7 -7°; O5-C6-C8-C9 174°; C14-C15-B16-O17 -178°; hydrogen bond O17-H···N22 2.23 Å | 1.37 |
| 3 | H23-N1-C2-N3 -165°; N3-C4-O5-C6 -137°; C4-O5-C6-O7 4°; O5-C6-C8-C9 -3°; C14-C15-B16-O17 -179°; hydrogen bond O17-H···N22 2.24 Å | 2.30 |
| 4 | H23-N1-C2-N3 -167°; N3-C4-O5-C6 -141°; C4-O5-C6-O7 4°; O5-C6-C8-C9 -172°; C14-C15-B16-O17 -21° | 6.35 |
| 5 | H23-N1-C2-N3 -16°; N3-C4-O5-C6 -133°; C4-O5-C6-O7 4°; O5-C6-C8-C9 -171°; C14-C15-B16-O17 -31° | 6.54 |

**C#C[C@](C)(Cc1c[nH]c(C(N)=O)n1)[C@]12CCC[C@H]1CC[C@@H]1CC[C@H]12**

| conformer | shape | energy above the lowest (kcal/mol) |
| --- | --- | --- |
| 1 | C2-C3-C5-C6 60°; C3-C5-C6-C7 -82°; N8-C9-C10-N11 -180°; C9-C10-N11-H33 0°; C2-C3-C14-C15 169° | 0.00 |
| 2 | C2-C3-C5-C6 59°; C3-C5-C6-C7 -83°; N8-C9-C10-N11 -180°; C9-C10-N11-H33 -180°; C2-C3-C14-C15 49° | 0.11 |
| 3 | C2-C3-C5-C6 -59°; C3-C5-C6-C7 -112°; N8-C9-C10-N11 180°; C9-C10-N11-H33 -1°; C2-C3-C14-C15 49° | 2.63 |
| 4 | C2-C3-C5-C6 55°; C3-C5-C6-C7 87°; N8-C9-C10-N11 180°; C9-C10-N11-H33 179°; C2-C3-C14-C15 -68° | 2.70 |
| 5 | C2-C3-C5-C6 67°; C3-C5-C6-C7 -84°; N8-C9-C10-N11 179°; C9-C10-N11-H33 1°; C2-C3-C14-C15 177° | 3.07 |

**C#C[C@](C)(Cc1c[nH]c(C(N)=O)n1)[C@]12CCC[C@H]1CC[C@@H]1CC[C@@H]12**

| conformer | shape | energy above the lowest (kcal/mol) |
| --- | --- | --- |
| 1 | C2-C3-C5-C6 58°; C3-C5-C6-C7 -85°; N8-C9-C10-N11 -180°; C9-C10-N11-H33 0°; C2-C3-C14-C15 167° | 0.00 |
| 2 | C2-C3-C5-C6 67°; C3-C5-C6-C7 -85°; N8-C9-C10-N11 180°; C9-C10-N11-H33 179°; C2-C3-C14-C15 173° | 1.08 |
| 3 | C2-C3-C5-C6 62°; C3-C5-C6-C7 -85°; N8-C9-C10-N11 -180°; C9-C10-N11-H33 0°; C2-C3-C14-C15 50° | 1.36 |
| 4 | C2-C3-C5-C6 -66°; C3-C5-C6-C7 76°; N8-C9-C10-N11 -179°; C9-C10-N11-H33 -2°; C2-C3-C14-C15 167° | 1.92 |
| 5 | C2-C3-C5-C6 -177°; C3-C5-C6-C7 116°; N8-C9-C10-N11 -180°; C9-C10-N11-H33 -2°; C2-C3-C14-C15 64° | 2.07 |

**C#C[C@](C)(Cc1c[nH]c(C(N)=O)n1)[C@]12CCC[C@@H]1CC[C@H]1CC[C@H]12**

| conformer | shape | energy above the lowest (kcal/mol) |
| --- | --- | --- |
| 1 | C2-C3-C5-C6 64°; C3-C5-C6-C7 -85°; N8-C9-C10-N11 180°; C9-C10-N11-H33 2°; C2-C3-C14-C15 -169° | 0.00 |
| 2 | C2-C3-C5-C6 69°; C3-C5-C6-C7 -82°; N8-C9-C10-N11 -180°; C9-C10-N11-H33 -180°; C2-C3-C14-C15 -55°; C3 on C14 axial; C15 on C14 equatorial; C17 on C18 equatorial; C22 on C21 axial; C23 on C24 axial | 0.51 |
| 3 | C2-C3-C5-C6 174°; C3-C5-C6-C7 -90°; N8-C9-C10-N11 178°; C9-C10-N11-H33 2°; C2-C3-C14-C15 79° | 0.64 |
| 4 | C2-C3-C5-C6 39°; C3-C5-C6-C7 -101°; N8-C9-C10-N11 -180°; C9-C10-N11-H33 0°; C2-C3-C14-C15 42°; C3 on C14 axial; C15 on C14 equatorial; C17 on C18 equatorial; C22 on C21 axial; C23 on C24 axial | 1.88 |

**CC(=O)O[C@H]1CCC=C[C@H]1Cc1ccccc1**

| conformer | shape | energy above the lowest (kcal/mol) |
| --- | --- | --- |
| 1 | C1-C2-O4-C5 179°; C2-O4-C5-C6 81°; C9-C10-C11-C12 -177°; C10-C11-C12-C13 -104° | 0.00 |
| 2 | C1-C2-O4-C5 178°; C2-O4-C5-C6 158°; C9-C10-C11-C12 -162°; C10-C11-C12-C13 -131° | 0.04 |
| 3 | C1-C2-O4-C5 179°; C2-O4-C5-C6 162°; C9-C10-C11-C12 -63°; C10-C11-C12-C13 104° | 0.81 |
| 4 | C1-C2-O4-C5 -180°; C2-O4-C5-C6 81°; C9-C10-C11-C12 -64°; C10-C11-C12-C13 -76° | 0.99 |
| 5 | C1-C2-O4-C5 -179°; C2-O4-C5-C6 161°; C9-C10-C11-C12 66°; C10-C11-C12-C13 -78° | 1.53 |